Conformers, computed (gas phase, atoms numbered as in the SMILES, hydrogens last, from a machine-learned potential, ±0.1 kcal/mol)

**Cc1cc2c(c(C(F)F)c1C(=O)Nc1nnns1)CCC2**

conformer: shape | energy above the lowest (kcal/mol)
1: C5-C6-C7-F8 142°; C6-C10-C11-O12 122°; C10-C11-N13-C14 179°; C11-N13-C14-N15 -177° | 0.00
2: C5-C6-C7-F8 -48°; C6-C10-C11-O12 -64°; C10-C11-N13-C14 178°; C11-N13-C14-N15 -179° | 0.63
3: C5-C6-C7-F8 146°; C6-C10-C11-O12 -83°; C10-C11-N13-C14 179°; C11-N13-C14-N15 178° | 2.02
4: C5-C6-C7-F8 148°; C6-C10-C11-O12 117°; C10-C11-N13-C14 178°; C11-N13-C14-N15 -178° | 2.71

**Cc1cc2c(c(CCC[C@@H](C[C@@]3(O)SCS[C@@H]3C)NN)n1)C[C@@H]2Cl**

1: C5-C6-C7-C8 179°; C6-C7-C8-C9 178°; C7-C8-C9-C10 171°; C8-C9-C10-C11 58°; C9-C10-C11-C12 -180°; hydrogen bond N20-H···O13 2.22 Å | 0.00
2: C5-C6-C7-C8 107°; C6-C7-C8-C9 -52°; C7-C8-C9-C10 -165°; C8-C9-C10-C11 -172°; C9-C10-C11-C12 -57° | 1.64
3: C5-C6-C7-C8 88°; C6-C7-C8-C9 -179°; C7-C8-C9-C10 175°; C8-C9-C10-C11 58°; C9-C10-C11-C12 60° | 2.04
4: C5-C6-C7-C8 -23°; C6-C7-C8-C9 -64°; C7-C8-C9-C10 175°; C8-C9-C10-C11 70°; C9-C10-C11-C12 -129°; hydrogen bond N20-H···O13 2.09 Å | 2.57
5: C5-C6-C7-C8 49°; C6-C7-C8-C9 48°; C7-C8-C9-C10 70°; C8-C9-C10-C11 155°; C9-C10-C11-C12 58°; hydrogen bond N19-H···N21 2.25 Å | 2.70